## Computed bond dissociation enthalpies (gas phase, 298.15 K, ±1.8 kJ/mol)

### CN(CN)C(=O)CS

bond: radicals formed; bond dissociation enthalpy (kJ/mol)
- C-N: methyl radical, [CH3] + NC[N]C(=O)CS; 372
- C-N: C[N]C(=O)CS + [CH2]N; 357
- C-N: [CH2]N(C)C(=O)CS + amino radical, [NH2]; 339
- C-N: C[N]CN + O=[C]CS; 379
- C-C: CN([C]=O)CN + [CH2]S; 328
- C-S: [CH2]C(=O)N(C)CN + sulfanyl radical, [SH]; 295
- C-H: [CH2]N(CN)C(=O)CS + hydrogen atom, [H]; 383
- C-H: CN([CH]N)C(=O)CS + hydrogen atom, [H]; 382
- N-H: CN(C[NH])C(=O)CS + hydrogen atom, [H]; 424
- C-H: CN(CN)C(=O)[CH]S + hydrogen atom, [H]; 352
- S-H: CN(CN)C(=O)C[S] + hydrogen atom, [H]; 364

### C=NC[SiH3]

- C-N: C=[N] + [CH2][SiH3]; 290
- C-Si: [CH2]N=C + [SiH3]; 303
- C-H: [CH]=NC[SiH3] + hydrogen atom, [H]; 407
- C-H: C=N[CH][SiH3] + hydrogen atom, [H]; 366
- Si-H: C=NC[SiH2] + hydrogen atom, [H]; 388

### CCC(=O)C=CCl

- C-C: methyl radical, [CH3] + [CH2]C(=O)C=CCl; 352
- C-C: ethyl radical, [CH2]C + O=[C]C=CCl; 352
- C-C: CC[C]=O + [CH]=CCl; 404
- C-Cl: [CH]=CC(=O)CC + chlorine atom, [Cl]; 395
- C-H: [CH2]CC(=O)C=CCl + hydrogen atom, [H]; 425
- C-H: C[CH]C(=O)C=CCl + hydrogen atom, [H]; 379
- C-H: CCC(=O)[C]=CCl + hydrogen atom, [H]; 471
- C-H: CCC(=O)C=[C]Cl + hydrogen atom, [H]; 455

### CC(C)(C)C1CN1

- C-C: methyl radical, [CH3] + C[C](C)C1CN1; 359
- C-C: tert-butyl radical, C[C](C)C + [CH]1CN1; 393
- C-H: [CH2]C(C)(C)C1CN1 + hydrogen atom, [H]; 426
- C-H: CC(C)(C)[C]1CN1 + hydrogen atom, [H]; 434
- C-H: CC(C)(C)C1[CH]N1 + hydrogen atom, [H]; 436
- N-H: CC(C)(C)C1C[N]1 + hydrogen atom, [H]; 395

### methylthiocyclopentane, CSC1CCCC1

- C-S: methyl radical, [CH3] + [S]C1CCCC1; 308
- C-S: C[S] + [CH]1CCCC1; 292
- C-H: [CH2]SC1CCCC1 + hydrogen atom, [H]; 390
- C-H: CS[C]1CCCC1 + hydrogen atom, [H]; 378
- C-H: CSC1[CH]CCC1 + hydrogen atom, [H]; 402
- C-H: CSC1C[CH]CC1 + hydrogen atom, [H]; 403

### C=CSC(C=C)CN

- C-S: vinyl radical, [CH]=C + C=CC([S])CN; 360
- C-S: C=C[S] + C=C[CH]CN; 231
- C-C: C=CS[CH]CN + vinyl radical, [CH]=C; 397
- C-C: C=C[CH]SC=C + [CH2]N; 273
- C-N: [CH2]C(C=C)SC=C + amino radical, [NH2]; 360
- C-H: [CH]=CSC(C=C)CN + hydrogen atom, [H]; 464
- C-H: C=[C]SC(C=C)CN + hydrogen atom, [H]; 435
- C-H: C=CS[C](C=C)CN + hydrogen atom, [H]; 348
- C-H: C=[C]C(CN)SC=C + hydrogen atom, [H]; 454
- C-H: [CH]=CC(CN)SC=C + hydrogen atom, [H]; 463
- C-H: C=CSC([CH]N)C=C + hydrogen atom, [H]; 381
- N-H: C=CSC(C=C)C[NH] + hydrogen atom, [H]; 422

### CC#CN1CC1

- C-C: methyl radical, [CH3] + [C]#CN1CC1; 484
- C-N: [C]#CC + C1C[N]1; 456
- C-H: [CH2]C#CN1CC1 + hydrogen atom, [H]; 375
- C-H: CC#CN1[CH]C1 + hydrogen atom, [H]; 442

### CP(C)C(Cl)CO

- C-P: methyl radical, [CH3] + C[P]C(Cl)CO; 315
- C-P: C[P]C + OC[CH]Cl; 302
- C-Cl: CP(C)[CH]CO + chlorine atom, [Cl]; 342
- C-C: CP(C)[CH]Cl + [CH2]O; 347
- C-O: [CH2]C(Cl)P(C)C + hydroxyl radical, [OH]; 398
- C-H: [CH2]P(C)C(Cl)CO + hydrogen atom, [H]; 413
- C-H: CP(C)[C](Cl)CO + hydrogen atom, [H]; 398
- C-H: CP(C)C(Cl)[CH]O + hydrogen atom, [H]; 389
- O-H: CP(C)C(Cl)C[O] + hydrogen atom, [H]; 450